Bond lengths and angles (calculated, gas phase, atoms numbered as in the SMILES, hydrogens last)

**CC(=O)[C@@H]1C[C@H]2CCNC[C@@H]2S1**

bond     length (Å)
C1-C2    1.505
C2=O3    1.211
C2-C4    1.522
C4-C5    1.528
C5-C6    1.519
C6-C7    1.519
C7-C8    1.533
C8-N9    1.461
N9-C10   1.460
C10-C11  1.522
C11-S12  1.817
S12-C4   1.849
C11-C6   1.520
C1-H13   1.089
C1-H14   1.091
C1-H15   1.085
C4-H16   1.090
C5-H17   1.089
C5-H18   1.092
C6-H19   1.096
C7-H20   1.094
C7-H21   1.092
C8-H22   1.093
C8-H23   1.089
N9-H24   1.013
C10-H25  1.089
C10-H26  1.093
C11-H27  1.095

angle       value (degrees)
C1-C2-O3    122.3
C1-C2-C4    116.1
O3-C2-C4    121.6
C2-C4-C5    113.2
C2-C4-S12   107.5
C5-C4-S12   106.7
C4-C5-C6    106.2
C5-C6-C7    118.2
C5-C6-C11   105.4
C7-C6-C11   109.1
C6-C7-C8    108.6
C7-C8-N9    114.7
C8-N9-C10   113.1
N9-C10-C11  110.7

**CC(=O)[C@@H]1C[C@H]2CCNCC[C@H]2O1**

bond     length (Å)
C1-C2    1.503
C2=O3    1.212
C2-C4    1.531
C4-C5    1.516
C5-C6    1.532
C6-C7    1.522
C7-C8    1.527
C8-N9    1.456
N9-C10   1.459
C10-C11  1.538
C11-C12  1.516
C12-O13  1.439
O13-C4   1.416
C12-C6   1.554
C1-H14   1.089
C1-H15   1.085
C1-H16   1.090
C4-H17   1.092
C5-H18   1.091
C5-H19   1.087
C6-H20   1.092
C7-H21   1.092
C7-H22   1.091
C8-H23   1.100
C8-H24   1.091
N9-H25   1.010
C10-H26  1.099
C10-H27  1.089
C11-H28  1.090
C11-H29  1.090
C12-H30  1.092

angle       value (degrees)
C1-C2-O3    122.7
C1-C2-C4    117.0
O3-C2-C4    120.3
C2-C4-C5    112.6
C2-C4-O13   112.4
C5-C4-O13   104.9
C4-C5-C6    102.3
C5-C6-C7    112.5
C5-C6-C12   103.4
C7-C6-C12   114.8
C6-C7-C8    113.2
C7-C8-N9    111.4
C8-N9-C10   115.0
N9-C10-C11  112.1